Reaction enthalpies from bond strengths, computed (gas phase, 298.15 K, bond dissociation enthalpies in kJ/mol, ±2 kJ/mol)

CC(=O)COC(=O)C(N)C(C)=O + O -> CC(=O)COC(=O)C(O)C(C)=O + N: ΔH 11.0 kJ/mol
  broken: C-N in CC(=O)COC(=O)C(N)C(C)=O 335.3, O-H in O 496.4
  formed: C-O in CC(=O)COC(=O)C(O)C(C)=O 372.1, N-H in N 448.6

ONc1ccsc1 + Br -> Brc1ccsc1 + NO: ΔH 18.1 kJ/mol
  broken: C-N in ONc1ccsc1 357.2, Br-H in Br 364.7
  formed: C-Br in Brc1ccsc1 349.0, N-H in NO 354.8

CC(=O)NC1CN(S(C)(=O)=O)CCO1 + Cl -> CC(=O)NC1CN(S(=O)(=O)CCl)CCO1 + [H][H]: ΔH 92.4 kJ/mol
  broken: C-H in CC(=O)NC1CN(S(C)(=O)=O)CCO1 433.6, Cl-H in Cl 431.1
  formed: C-Cl in CC(=O)NC1CN(S(=O)(=O)CCl)CCO1 336.9, H-H in [H][H] 435.4

COCCC(O)=CC1CO1 + O -> COCO + CC(O)=CC1CO1: ΔH 23.4 kJ/mol
  broken: C-C in COCCC(O)=CC1CO1 310.7, O-H in O 496.4
  formed: C-O in COCO 408.7, C-H in CC(O)=CC1CO1 375.0